Calculated conformers (isolated molecules, atoms numbered as in the SMILES, hydrogens last, ±0.4 kJ/mol)

**COc1ccc(C(CO)CO)cc1**

| conformer | shape | energy above the lowest (kJ/mol) |
| --- | --- | --- |
| 1 | C1-O2-C3-C4 -179°; C5-C6-C7-C8 -98°; C6-C7-C8-O9 62°; C7-C8-O9-H22 -59°; C6-C7-C10-O11 -69°; hydrogen bond O11-H···O9 1.98 Å | 0.00 |
| 2 | C1-O2-C3-C4 180°; C5-C6-C7-C8 -67°; C6-C7-C8-O9 -179°; C7-C8-O9-H22 -177°; C6-C7-C10-O11 164°; hydrogen bond O11-H···O9 1.98 Å | 0.87 |
| 3 | C1-O2-C3-C4 -180°; C5-C6-C7-C8 -117°; C6-C7-C8-O9 178°; C7-C8-O9-H22 -71°; C6-C7-C10-O11 -170°; hydrogen bond O11-H···O9 2.01 Å | 1.01 |
| 4 | C1-O2-C3-C4 1°; C5-C6-C7-C8 99°; C6-C7-C8-O9 60°; C7-C8-O9-H22 -66°; C6-C7-C10-O11 57° | 2.87 |
| 5 | C1-O2-C3-C4 -179°; C5-C6-C7-C8 -98°; C6-C7-C8-O9 -174°; C7-C8-O9-H22 -172°; C6-C7-C10-O11 80° | 4.22 |

**C#CC/C=C/C=N\CC#C**

| conformer | shape | energy above the lowest (kJ/mol) |
| --- | --- | --- |
| 1 | C2-C3-C4-C5 0°; C4-C5-C6-N7 -178°; C6-N7-C8-C9 -73° | 0.00 |
| 2 | C2-C3-C4-C5 -125°; C4-C5-C6-N7 -178°; C6-N7-C8-C9 -73° | 3.47 |
| 3 | C2-C3-C4-C5 -125°; C4-C5-C6-N7 178°; C6-N7-C8-C9 72° | 3.74 |
| 4 | C2-C3-C4-C5 -122°; C4-C5-C6-N7 -179°; C6-N7-C8-C9 179° | 8.49 |
| 5 | C2-C3-C4-C5 2°; C4-C5-C6-N7 43°; C6-N7-C8-C9 -98° | 11.41 |

**C#CC/C=C\C=N\CC#C**

| conformer | shape | energy above the lowest (kJ/mol) |
| --- | --- | --- |
| 1 | C2-C3-C4-C5 123°; C4-C5-C6-N7 179°; C6-N7-C8-C9 117° | 0.00 |
| 2 | C2-C3-C4-C5 123°; C4-C5-C6-N7 179°; C6-N7-C8-C9 -117° | 0.29 |
| 3 | C2-C3-C4-C5 127°; C4-C5-C6-N7 178°; C6-N7-C8-C9 -119° | 0.29 |

**FC(F)(F)c1ccc(CC#CCCl)cc1**

| conformer | shape | energy above the lowest (kJ/mol) |
| --- | --- | --- |
| 1 | F1-C2-C5-C6 -134°; C7-C8-C9-C10 96° | 0.00 |
| 2 | F1-C2-C5-C6 150°; C7-C8-C9-C10 -84° | 0.12 |
| 3 | F1-C2-C5-C6 -91°; C7-C8-C9-C10 92° | 0.16 |
| 4 | F1-C2-C5-C6 140°; C7-C8-C9-C10 94° | 0.18 |
| 5 | F1-C2-C5-C6 -88°; C7-C8-C9-C10 -90° | 0.29 |

**N#Cc1cc([N+](=O)[O-])ccc1/C=N/c1ccc(N)cc1**

| conformer | shape | energy above the lowest (kJ/mol) |
| --- | --- | --- |
| 1 | C4-C5-N6-O7 -180°; C10-C11-C12-N13 1°; C12-N13-C14-C15 155°; C16-C17-N18-H27 -158° | 0.00 |
| 2 | C4-C5-N6-O7 180°; C10-C11-C12-N13 175°; C12-N13-C14-C15 26°; C16-C17-N18-H27 -27° | 12.39 |

**N#Cc1cc([N+](=O)[O-])ccc1/C=N\c1ccc(N)cc1**

| conformer | shape | energy above the lowest (kJ/mol) |
| --- | --- | --- |
| 1 | C4-C5-N6-O7 0°; C10-C11-C12-N13 -39°; C12-N13-C14-C15 -54°; C16-C17-N18-H27 -26° | 0.00 |
| 2 | C4-C5-N6-O7 1°; C10-C11-C12-N13 41°; C12-N13-C14-C15 -131°; C16-C17-N18-H27 26° | 0.80 |
| 3 | C4-C5-N6-O7 3°; C10-C11-C12-N13 125°; C12-N13-C14-C15 -48°; C16-C17-N18-H27 -25° | 5.11 |